Acidities (computed, isolated molecules, 298.15 K, machine-learned potential, ±0.5 kcal/mol)

**CC(=O)c1cnco1**

ion formed          atom  deprotonation enthalpy (kcal/mol)
[CH2-]C(=O)c1cnco1  C     356.8

**CS(=O)(=O)c1cnco1**

ion formed              atom  deprotonation enthalpy (kcal/mol)
[CH2-]S(=O)(=O)c1cnco1  C     355.3

**CS(=O)c1cnco1**

ion formed          atom  deprotonation enthalpy (kcal/mol)
[CH2-]S(=O)c1cnco1  C     363.9